Geometry (calculated, isolated molecules, Å, at the energy minimum):

CC(=O)C/C=C\C(=O)OCC#N, C8H9NO3

21
CC(=O)C/C=C\C(=O)OCC#N
C -0.9282 2.0707 2.0126
C -1.4141 0.7379 1.5168
O -1.4483 -0.2465 2.2165
C -1.8777 0.7128 0.0631
C -1.9077 -0.6635 -0.5213
C -0.8313 -1.3934 -0.8362
C 0.5393 -0.9096 -0.6289
O 0.8768 0.1367 -0.1320
O 1.4420 -1.8209 -1.0803
C 2.7981 -1.4240 -0.9217
C 3.1854 -0.4207 -1.9219
N 3.5056 0.3502 -2.7206
H -0.8381 2.0560 3.0940
H 0.0476 2.2590 1.5632
H -1.5961 2.8714 1.6965
H -2.8766 1.1538 0.0444
H -1.2225 1.3682 -0.5094
H -2.8767 -1.1146 -0.6877
H -0.9336 -2.3836 -1.2530
H 3.3894 -2.3224 -1.0670
H 2.9668 -1.0176 0.0727

Rotational constants (GHz): 1.729, 0.507, 0.459

CC(=O)C/C=C/C(=O)OCC(C)C, C10H16O3

29
CC(=O)C/C=C/C(=O)OCC(C)C
C -1.1584 -4.5709 -1.4060
C 0.2993 -4.5262 -1.0362
O 1.1454 -5.1406 -1.6432
C 0.6710 -3.6361 0.1446
C 0.7664 -2.2123 -0.3053
C -0.0462 -1.2398 0.1107
C 0.1147 0.1414 -0.3943
O 0.9351 0.4989 -1.2035
O -0.7886 0.9567 0.1769
C -0.7109 2.3389 -0.2158
C 0.3446 3.0940 0.5715
C 0.3957 4.5311 0.0694
C 0.0598 3.0416 2.0661
H -1.7172 -5.0558 -0.6043
H -1.2916 -5.1231 -2.3304
H -1.5510 -3.5593 -1.5075
H 1.6364 -3.9779 0.5148
H -0.0780 -3.7274 0.9319
H 1.5365 -1.9656 -1.0278
H -0.8331 -1.4151 0.8317
H -1.7027 2.7389 -0.0087
H -0.5086 2.3900 -1.2840
H 1.3058 2.6167 0.3701
H 1.1506 5.1001 0.6102
H 0.6352 4.5746 -0.9927
H -0.5654 5.0261 0.2222
H 0.8456 3.5483 2.6254
H -0.8863 3.5379 2.2918
H -0.0043 2.0150 2.4225

Rotational constants (GHz): 2.438, 0.245, 0.243

CC(=O)C/C=C\C(=O)OCC(C)C, C10H16O3

29
CC(=O)C/C=C\C(=O)OCC(C)C
C 0.6642 5.4107 1.1866
C 0.2154 4.2038 1.9682
O -0.0984 4.2769 3.1355
C 0.1826 2.9008 1.1947
C -0.2930 1.7418 2.0078
C -0.3819 0.4717 1.5963
C -0.0071 0.0342 0.2395
O 0.3693 0.7528 -0.6585
O -0.1333 -1.2978 0.1140
C 0.2213 -1.8205 -1.1766
C 0.0648 -3.3251 -1.1408
C -1.3756 -3.7284 -0.8574
C 0.5464 -3.9011 -2.4668
H 0.7110 6.2777 1.8372
H 1.6399 5.2250 0.7376
H -0.0335 5.5983 0.3699
H 1.1788 2.7128 0.7872
H -0.4368 3.0376 0.3048
H -0.5823 1.9777 3.0242
H -0.7350 -0.2970 2.2678
H -0.4309 -1.3740 -1.9298
H 1.2462 -1.5277 -1.4040
H 0.7029 -3.7049 -0.3386
H -2.0336 -3.3638 -1.6488
H -1.4704 -4.8132 -0.8170
H -1.7228 -3.3184 0.0885
H 0.4672 -4.9872 -2.4648
H -0.0608 -3.5248 -3.2920
H 1.5853 -3.6377 -2.6649

Rotational constants (GHz): 2.792, 0.238, 0.224